Distorted molecules: computed positions (Å) and forces (kJ/mol/Å, ±0.9); atoms in the order of the SMILES, hydrogens last

CO/C(C)=N\CCc1ccccc1

Energy above the relaxed shape: 49.1 kJ/mol

28
positions, forces
C 0.628 -1.970 1.160 -30.3 8.7 -24.8
O 0.583 -1.683 -0.232 -16.2 42.6 -95.0
C -0.651 -1.519 -0.911 50.1 -559.3 888.4
C -1.789 -2.299 -0.204 27.0 61.4 -82.9
N -0.796 -0.912 -1.896 -34.8 416.4 -645.5
C 0.332 -0.155 -2.412 6.5 29.8 -40.6
C 0.202 1.314 -1.987 -3.5 -3.6 0.7
C 0.274 1.493 -0.496 -1.5 -0.3 3.1
C -0.888 1.508 0.277 2.8 0.1 1.1
C -0.823 1.629 1.662 0.9 0.5 1.0
C 0.410 1.737 2.297 -2.4 -0.2 -2.6
C 1.575 1.720 1.536 0.8 0.6 1.2
C 1.504 1.599 0.153 0.2 1.2 -2.1
H 1.681 -1.970 1.426 -0.2 0.5 -2.6
H 0.117 -1.194 1.730 0.3 -1.5 4.4
H 0.200 -2.946 1.386 -1.0 -0.9 2.5
H -2.027 -1.890 0.778 11.8 10.1 -7.5
H -1.563 -3.358 -0.078 14.9 9.2 -10.2
H -2.649 -2.187 -0.854 -17.8 -10.7 9.0
H 1.295 -0.547 -2.084 -8.3 -3.9 3.7
H 0.293 -0.203 -3.500 1.3 1.2 0.8
H -0.751 1.697 -2.355 0.6 0.3 -1.0
H 0.997 1.885 -2.468 0.5 -1.8 -0.3
H -1.848 1.422 -0.214 -1.7 0.5 -0.6
H -1.735 1.647 2.244 0.5 0.0 -0.3
H 0.463 1.840 3.371 0.0 -0.3 0.3
H 2.539 1.808 2.019 -0.3 -0.2 -0.4
H 2.415 1.586 -0.433 -0.2 -0.3 0.3

C=C[C@H](OC(=O)CN(C)C)C(C)C

Energy above the relaxed shape: 68.9 kJ/mol

32
positions, forces
C 1.001 0.895 2.848 -52.3 51.0 -207.3
C 1.563 0.503 1.676 130.4 -33.2 265.7
C 1.131 0.873 0.334 -217.9 134.7 4.5
O 0.628 -0.306 -0.304 -33.2 -37.8 -40.1
C -0.657 -0.641 -0.089 -81.6 149.6 127.2
O -1.430 -0.003 0.618 104.7 -69.9 -92.4
C -0.984 -1.893 -0.813 -54.3 -235.7 212.1
N -2.329 -2.466 -0.639 -24.2 149.8 -105.0
C -3.386 -1.581 -1.225 117.9 -75.8 83.3
C -2.669 -2.785 0.708 49.5 -251.6 119.9
C 2.185 1.454 -0.567 87.1 -69.3 112.1
C 2.736 2.687 0.126 101.9 137.2 -275.5
C 1.625 1.740 -1.925 143.1 308.9 20.6
H 1.386 0.613 3.797 27.8 -22.4 48.1
H 0.121 1.557 2.814 38.9 -45.0 14.4
H 2.498 -0.096 1.772 -75.0 23.7 -33.5
H 0.270 1.637 0.452 108.2 -110.3 -34.8
H -0.270 -2.676 -0.421 -46.7 74.9 -43.3
H -0.795 -1.791 -1.830 38.2 28.2 -177.7
H -3.468 -0.652 -0.669 -19.5 17.1 4.9
H -3.135 -1.383 -2.243 15.6 19.7 -72.1
H -4.294 -2.147 -1.197 -61.4 -10.1 3.3
H -3.612 -3.376 0.756 43.8 49.2 -30.7
H -1.894 -3.514 1.114 -68.5 85.7 -39.5
H -2.753 -1.987 1.423 1.1 70.9 12.3
H 3.018 0.708 -0.601 -55.7 38.1 -27.1
H 3.204 2.544 1.048 43.0 -57.3 145.5
H 1.994 3.466 0.219 -40.0 12.8 14.2
H 3.545 3.147 -0.535 -91.3 -53.2 65.1
H 0.846 2.514 -1.872 6.1 -20.6 14.1
H 1.239 0.927 -2.403 -92.7 -222.3 -114.1
H 2.421 2.189 -2.558 -42.7 -36.6 25.8

CC[C@H]1CC[C@@H](c2ccco2)C1

Energy above the relaxed shape: 52.7 kJ/mol

28
positions, forces
C 0.420 2.571 -2.604 166.1 61.8 132.8
C -0.239 1.239 -2.587 -142.9 -98.7 -225.0
C -0.801 0.792 -1.281 -63.1 -24.1 142.1
C -1.571 -0.575 -1.332 209.7 16.0 100.6
C -1.307 -1.298 0.027 -19.7 223.1 71.6
C -0.502 -0.232 0.906 156.8 -180.5 -232.2
C 0.402 -0.820 1.915 -52.3 -16.8 10.5
C 0.429 -0.760 3.261 -125.9 107.2 130.9
C 1.487 -1.601 3.688 85.8 -14.4 225.5
C 2.074 -2.104 2.593 -132.5 50.9 -68.3
O 1.364 -1.657 1.496 113.0 -52.9 -72.3
C 0.245 0.548 -0.194 -53.1 146.8 89.8
H 0.769 2.891 -3.575 13.5 -22.5 -34.0
H -0.243 3.366 -2.270 -5.8 -3.7 28.0
H 1.334 2.534 -1.911 -117.7 31.3 -88.1
H 0.425 0.457 -3.013 -11.0 32.6 42.4
H -1.105 1.243 -3.326 82.4 10.5 66.3
H -1.490 1.579 -0.870 37.1 -53.6 -46.2
H -2.586 -0.442 -1.532 -156.5 16.3 -31.8
H -1.132 -1.182 -2.100 8.7 -21.7 -61.6
H -2.230 -1.500 0.553 -15.3 -46.2 0.1
H -0.698 -2.165 -0.069 24.2 -69.9 -14.7
H -1.143 0.411 1.394 -150.6 129.0 99.8
H -0.263 -0.163 3.905 81.7 -69.6 -74.6
H 1.821 -1.784 4.737 -40.3 21.4 -113.4
H 2.865 -2.774 2.409 56.6 -44.1 -19.1
H 1.056 -0.015 -0.584 75.4 -71.7 -32.3
H 0.669 1.497 0.209 -24.1 -56.5 -26.6